Relaxed molecules: calculated positions (Å); atoms in the order of the SMILES, hydrogens last

**O=C1C=CC=C[C@@H]1c1ccncc1**

atom x y z
O1 1.331 -2.273 -0.615
C2 1.302 -1.066 -0.745
C3 2.497 -0.231 -0.577
C4 2.497 1.052 -0.990
C5 1.317 1.679 -1.570
C6 0.147 1.028 -1.624
C7 -0.015 -0.356 -1.075
C8 -0.851 -0.357 0.195
C9 -0.723 0.643 1.154
C10 -1.476 0.559 2.318
N11 -2.333 -0.432 2.580
C12 -2.445 -1.386 1.654
C13 -1.732 -1.398 0.462
H14 3.378 -0.711 -0.176
H15 3.401 1.641 -0.906
H16 1.403 2.685 -1.954
H17 -0.732 1.503 -2.038
H18 -0.525 -0.988 -1.804
H19 -0.049 1.476 1.000
H20 -1.388 1.325 3.077
H21 -3.143 -2.185 1.877
H22 -1.858 -2.210 -0.240

Bonds of each atom but hydrogen, with their lengths:
O1: C2 1.214
C2: O1 1.214, C3 1.467, C7 1.532
C3: C2 1.467, C4 1.348, H14 1.080
C4: C3 1.348, C5 1.457, H15 1.082
C5: C4 1.457, C6 1.340, H16 1.080
C6: C5 1.340, C7 1.498, H17 1.082
C7: C2 1.532, C6 1.498, C8 1.520, H18 1.091
C8: C7 1.520, C9 1.391, C13 1.390
C9: C8 1.391, C10 1.389, H19 1.083
C10: C9 1.389, N11 1.336, H20 1.082
N11: C10 1.336, C12 1.334
C12: N11 1.334, C13 1.389, H21 1.084
C13: C8 1.390, C12 1.389, H22 1.081

**ClC[C@@H]1CC[C@H](Oc2ccccc2)C1**

atom x y z
Cl1 2.739 2.563 2.234
C2 1.596 2.023 0.965
C3 0.176 1.973 1.487
C4 0.004 0.970 2.650
C5 -1.246 0.161 2.301
C6 -1.204 0.080 0.785
O7 -0.184 -0.869 0.467
C8 -0.054 -1.268 -0.828
C9 0.977 -2.177 -1.074
C10 1.187 -2.662 -2.354
C11 0.376 -2.247 -3.409
C12 -0.643 -1.341 -3.161
C13 -0.866 -0.843 -1.877
C14 -0.786 1.489 0.372
H15 1.698 2.727 0.143
H16 1.927 1.037 0.642
H17 -0.102 2.977 1.806
H18 -0.071 1.467 3.613
H19 0.870 0.309 2.692
H20 -1.272 -0.825 2.761
H21 -2.150 0.700 2.590
H22 -2.150 -0.244 0.349
H23 1.593 -2.494 -0.244
H24 1.986 -3.368 -2.530
H25 0.541 -2.624 -4.408
H26 -1.279 -1.007 -3.969
H27 -1.664 -0.135 -1.715
H28 -1.672 2.124 0.330
H29 -0.325 1.504 -0.615

Bonds of each atom but hydrogen, with their lengths:
Cl1: C2 1.791
C2: Cl1 1.791, C3 1.514, H15 1.087, H16 1.089
C3: C2 1.514, C4 1.545, C14 1.550, H17 1.090
C4: C3 1.545, C5 1.529, H18 1.086, H19 1.090
C5: C4 1.529, C6 1.519, H20 1.088, H21 1.091
C6: C5 1.519, O7 1.429, C14 1.527, H22 1.091
O7: C6 1.429, C8 1.361
C8: O7 1.361, C9 1.396, C13 1.393
C9: C8 1.396, C10 1.385, H23 1.081
C10: C9 1.385, C11 1.394, H24 1.081
C11: C10 1.394, C12 1.386, H25 1.080
C12: C11 1.386, C13 1.395, H26 1.081
C13: C8 1.393, C12 1.395, H27 1.079
C14: C3 1.550, C6 1.527, H28 1.091, H29 1.089

C6 [C@H]: H22, O7, C14 anticlockwise seen from C5

**CN(/C=C\CCO)C[S@@](C)=O**

atom x y z
C1 -0.409 1.674 2.343
N2 -0.630 0.730 1.250
C3 -0.445 -0.611 1.620
C4 -0.780 -1.723 0.947
C5 -1.473 -1.837 -0.375
C6 -0.552 -2.369 -1.468
O7 0.573 -1.531 -1.688
C8 -0.146 1.162 -0.029
S9 1.683 1.092 -0.172
C10 1.725 1.622 -1.885
O11 2.219 2.202 0.658
H12 0.631 1.704 2.674
H13 -0.685 2.671 2.009
H14 -1.052 1.400 3.176
H15 -0.006 -0.734 2.606
H16 -0.529 -2.654 1.438
H17 -2.306 -2.538 -0.276
H18 -1.905 -0.884 -0.677
H19 -0.225 -3.381 -1.212
H20 -1.079 -2.418 -2.419
H21 1.080 -1.506 -0.870
H22 -0.409 2.210 -0.187
H23 -0.528 0.550 -0.840
H24 1.289 0.837 -2.502
H25 1.186 2.563 -1.983
H26 2.771 1.767 -2.140

Bonds of each atom but hydrogen, with their lengths:
C1: N2 1.461, H12 1.092, H13 1.087, H14 1.087
N2: C1 1.461, C3 1.403, C8 1.434
C3: N2 1.403, C4 1.342, H15 1.086
C4: C3 1.342, C5 1.497, H16 1.082
C5: C4 1.497, C6 1.525, H17 1.093, H18 1.089
C6: C5 1.525, O7 1.420, H19 1.094, H20 1.088
O7: C6 1.420, H21 0.963
C8: N2 1.434, S9 1.836, H22 1.092, H23 1.085
S9: C8 1.836, C10 1.794, O11 1.486
C10: S9 1.794, H24 1.089, H25 1.089, H26 1.086
O11: S9 1.486

C3=C4 Z: N2 and C5 on the same side

**C=C[C@@H](O/C=C\c1ccc(C#N)cc1)C(C)=O**

atom x y z
C1 -0.894 -2.982 -1.117
C2 -0.899 -3.335 0.166
C3 -0.452 -2.437 1.285
O4 0.072 -1.204 0.816
C5 1.352 -1.266 0.367
C6 1.974 -0.250 -0.247
C7 1.458 1.070 -0.598
C8 2.324 1.958 -1.252
C9 1.913 3.226 -1.622
C10 0.609 3.637 -1.344
C11 0.170 4.948 -1.722
N12 -0.187 6.008 -2.027
C13 -0.270 2.766 -0.697
C14 0.150 1.498 -0.327
C15 -1.657 -2.155 2.184
C16 -2.350 -0.833 2.030
O17 -2.023 -3.020 2.943
H18 -1.241 -3.666 -1.877
H19 -0.539 -2.011 -1.436
H20 -1.260 -4.305 0.482
H21 0.290 -2.947 1.905
H22 1.865 -2.203 0.547
H23 3.002 -0.447 -0.518
H24 3.336 1.644 -1.470
H25 2.593 3.901 -2.123
H26 -1.279 3.089 -0.484
H27 -0.537 0.836 0.172
H28 -3.258 -0.835 2.625
H29 -2.580 -0.654 0.980
H30 -1.687 -0.033 2.356

Bonds of each atom but hydrogen, with their lengths:
C1: C2 1.331, H18 1.080, H19 1.082
C2: C1 1.331, C3 1.503, H20 1.082
C3: C2 1.503, O4 1.419, C15 1.530, H21 1.093
O4: C3 1.419, C5 1.358
C5: O4 1.358, C6 1.340, H22 1.083
C6: C5 1.340, C7 1.460, H23 1.081
C7: C6 1.460, C8 1.402, C14 1.403
C8: C7 1.402, C9 1.383, H24 1.082
C9: C8 1.383, C10 1.395, H25 1.081
C10: C9 1.395, C11 1.433, C13 1.396
C11: C10 1.433, N12 1.159
N12: C11 1.159
C13: C10 1.396, C14 1.386, H26 1.081
C14: C7 1.403, C13 1.386, H27 1.077
C15: C3 1.530, C16 1.501, O17 1.208
C16: C15 1.501, H28 1.086, H29 1.090, H30 1.089
O17: C15 1.208

C3 [C@@H]: H21, O4, C15 clockwise seen from C2
C5=C6 Z: O4 and C7 on the same side

**CC(=O)C[C@@H]1C[C@H]1/C=C/B(O)O**

atom x y z
C1 2.336 1.229 1.251
C2 2.344 1.550 -0.221
O3 2.340 2.692 -0.625
C4 2.338 0.378 -1.183
C5 1.281 -0.642 -0.841
C6 0.512 -1.320 -1.927
C7 -0.167 -0.267 -1.075
C8 -1.173 -0.678 -0.089
C9 -2.230 0.056 0.292
B10 -3.238 -0.445 1.360
O11 -4.326 0.284 1.764
O12 -3.048 -1.665 1.938
H13 2.524 2.132 1.823
H14 3.081 0.469 1.487
H15 1.361 0.823 1.523
H16 3.327 -0.088 -1.164
H17 2.178 0.778 -2.184
H18 1.462 -1.232 0.048
H19 0.741 -1.051 -2.948
H20 0.208 -2.344 -1.777
H21 -0.329 0.695 -1.543
H22 -1.027 -1.654 0.366
H23 -2.359 1.030 -0.176
H24 -4.398 1.129 1.322
H25 -3.735 -1.859 2.579

Bonds of each atom but hydrogen, with their lengths:
C1: C2 1.507, H13 1.085, H14 1.090, H15 1.091
C2: C1 1.507, O3 1.211, C4 1.516
O3: C2 1.211
C4: C2 1.516, C5 1.508, H16 1.093, H17 1.090
C5: C4 1.508, C6 1.493, C7 1.514, H18 1.082
C6: C5 1.493, C7 1.515, H19 1.080, H20 1.079
C7: C5 1.514, C6 1.515, C8 1.467, H21 1.082
C8: C7 1.467, C9 1.342, H22 1.087
C9: C8 1.342, B10 1.552, H23 1.088
B10: C9 1.552, O11 1.371, O12 1.363
O11: B10 1.371, H24 0.956
O12: B10 1.363, H25 0.959

C8=C9 E: C7 and B10 on opposite sides

**C(=C/c1ccccc1)/Cc1ccccc1**

atom x y z
C1 0.386 -1.945 0.334
C2 0.287 -1.496 1.593
C3 -0.521 -0.370 2.088
C4 -1.098 -0.466 3.360
C5 -1.876 0.563 3.874
C6 -2.081 1.719 3.128
C7 -1.492 1.841 1.875
C8 -0.716 0.809 1.359
C9 -0.337 -1.425 -0.870
C10 0.517 -0.602 -1.813
C11 1.674 0.044 -1.384
C12 2.420 0.824 -2.264
C13 2.017 0.969 -3.585
C14 0.864 0.325 -4.023
C15 0.124 -0.454 -3.144
H16 1.044 -2.789 0.161
H17 0.833 -2.038 2.358
H18 -0.937 -1.363 3.943
H19 -2.318 0.464 4.854
H20 -2.683 2.524 3.527
H21 -1.627 2.746 1.299
H22 -0.235 0.936 0.400
H23 -0.732 -2.276 -1.429
H24 -1.200 -0.833 -0.558
H25 1.997 -0.067 -0.357
H26 3.316 1.318 -1.914
H27 2.599 1.572 -4.269
H28 0.544 0.428 -5.051
H29 -0.771 -0.954 -3.493

Bonds of each atom but hydrogen, with their lengths:
C1: C2 1.340, C9 1.498, H16 1.084
C2: C1 1.340, C3 1.472, H17 1.085
C3: C2 1.472, C4 1.400, C8 1.400
C4: C3 1.400, C5 1.389, H18 1.082
C5: C4 1.389, C6 1.391, H19 1.080
C6: C5 1.391, C7 1.390, H20 1.081
C7: C6 1.390, C8 1.390, H21 1.081
C8: C3 1.400, C7 1.390, H22 1.080
C9: C1 1.498, C10 1.515, H23 1.092, H24 1.092
C10: C9 1.515, C11 1.393, C15 1.396
C11: C10 1.393, C12 1.393, H25 1.082
C12: C11 1.393, C13 1.389, H26 1.081
C13: C12 1.389, C14 1.391, H27 1.082
C14: C13 1.391, C15 1.388, H28 1.082
C15: C10 1.396, C14 1.388, H29 1.083

C1=C2 Z: C9 and C3 on the same side

**CC#C[C@@H]1NC(=O)[C@H]1O**

atom x y z
C1 2.467 1.783 -1.573
C2 1.563 1.010 -0.727
C3 0.814 0.373 -0.027
C4 -0.092 -0.389 0.819
N5 -0.274 -1.800 0.448
C6 -1.632 -1.739 0.335
O7 -2.493 -2.561 0.163
C8 -1.618 -0.219 0.578
O9 -2.320 0.217 1.707
H10 3.184 2.333 -0.967
H11 1.911 2.495 -2.177
H12 3.018 1.125 -2.242
H13 0.143 -0.255 1.874
H14 0.369 -2.574 0.434
H15 -1.841 0.369 -0.313
H16 -3.200 -0.168 1.669

Bonds of each atom but hydrogen, with their lengths:
C1: C2 1.460, H10 1.088, H11 1.087, H12 1.088
C2: C1 1.460, C3 1.207
C3: C2 1.207, C4 1.455
C4: C3 1.455, N5 1.470, C8 1.554, H13 1.089
N5: C4 1.470, C6 1.364, H14 1.006
C6: N5 1.364, O7 1.203, C8 1.539
O7: C6 1.203
C8: C4 1.554, C6 1.539, O9 1.399, H15 1.091
O9: C8 1.399, H16 0.961

**C[S@@](=O)[C@@H]1C(=O)NC(=O)[C@H]1[C@H]1CO1**

atom x y z
C1 -1.467 2.444 1.370
S2 -0.296 1.166 1.825
O3 -1.027 0.149 2.615
C4 -0.049 0.424 0.168
C5 -1.348 -0.193 -0.320
O6 -2.315 0.380 -0.754
N7 -1.227 -1.557 -0.163
C8 0.022 -1.983 0.254
O9 0.343 -3.124 0.452
C10 0.912 -0.751 0.325
C11 1.948 -0.849 -0.775
C12 1.686 -0.395 -2.138
O13 2.496 0.378 -1.241
H14 -0.981 3.139 0.688
H15 -1.721 2.947 2.299
H16 -2.345 1.995 0.913
H17 0.314 1.211 -0.492
H18 -1.989 -2.192 -0.340
H19 1.421 -0.747 1.292
H20 2.670 -1.643 -0.631
H21 0.729 0.050 -2.386
H22 2.221 -0.850 -2.959

Bonds of each atom but hydrogen, with their lengths:
C1: S2 1.792, H14 1.088, H15 1.087, H16 1.087
S2: C1 1.792, O3 1.481, C4 1.832
O3: S2 1.481
C4: S2 1.832, C5 1.519, C10 1.526, H17 1.089
C5: C4 1.519, O6 1.205, N7 1.378
O6: C5 1.205
N7: C5 1.378, C8 1.384, H18 1.008
C8: N7 1.384, O9 1.202, C10 1.522
O9: C8 1.202
C10: C4 1.526, C8 1.522, C11 1.514, H19 1.093
C11: C10 1.514, C12 1.460, O13 1.422, H20 1.083
C12: C11 1.460, O13 1.435, H21 1.084, H22 1.080
O13: C11 1.422, C12 1.435